Relaxed molecules: calculated positions (Å); atoms in no particular order

| atom | x (Å) | y (Å) | z (Å) |
| --- | --- | --- | --- |
| C1 | 0.828 | -1.965 | 2.780 |
| H2 | 1.475 | 0.800 | -3.040 |
| C3 | -0.740 | 0.879 | 0.129 |
| O4 | 0.717 | 4.298 | -1.580 |
| C5 | -0.416 | -0.350 | -0.449 |
| C6 | -1.119 | -1.803 | 1.585 |
| H7 | 0.639 | -1.323 | -2.042 |
| F8 | 1.346 | -0.850 | 2.286 |
| H9 | -3.284 | -1.672 | 0.841 |
| O10 | -0.537 | -1.921 | 2.800 |
| C11 | -0.898 | -1.638 | 0.131 |
| C12 | -2.216 | -1.711 | 0.924 |
| N13 | 1.012 | 3.255 | -2.142 |
| H14 | -0.515 | 3.023 | 0.013 |
| O15 | 1.691 | 3.176 | -3.156 |
| F16 | 1.275 | -2.981 | 2.054 |
| F17 | 1.226 | -2.113 | 4.023 |
| H18 | -1.358 | 0.908 | 1.016 |
| C19 | 0.856 | 0.802 | -2.157 |
| C20 | 0.517 | 2.004 | -1.557 |
| C21 | -0.276 | 2.064 | -0.420 |
| H22 | -0.601 | -2.509 | -0.449 |
| C23 | 0.382 | -0.374 | -1.591 |

Bonds of each atom but hydrogen, with their lengths:
C1: F8 1.325, O10 1.366, F16 1.326, F17 1.314
C3: C5 1.396, H18 1.081, C21 1.386
O4: N13 1.221
C5: C3 1.396, C11 1.493, C23 1.393
C6: O10 1.352, C11 1.480, C12 1.284
F8: C1 1.325
O10: C1 1.366, C6 1.352
C11: C5 1.493, C6 1.480, C12 1.540, H22 1.088
C12: C6 1.284, H9 1.072, C11 1.540
N13: O4 1.221, O15 1.223, C20 1.467
O15: N13 1.223
F16: C1 1.326
F17: C1 1.314
C19: H2 1.078, C20 1.386, C23 1.389
C20: N13 1.467, C19 1.386, C21 1.388
C21: C3 1.386, H14 1.079, C20 1.388
C23: C5 1.393, H7 1.082, C19 1.389

Double bonds: O4=N13, C6=C12
Aromatic bonds: C3:C5, C3:C21, C5:C23, C19:C20, C19:C23, C20:C21

SMILES: O=[N+]([O-])c1ccc([C@@H]2C=C2OC(F)(F)F)cc1

Atoms in the order of the SMILES: O4, N13, O15, C20, C21, C3, C5, C11, C12, C6, O10, C1, F17, F16, F8, C23, C19

| atom | x (Å) | y (Å) | z (Å) |
| --- | --- | --- | --- |
| H1 | -1.688 | 0.539 | -1.108 |
| H2 | -0.969 | -1.208 | 2.338 |
| O3 | 0.899 | 2.453 | -2.006 |
| C4 | -0.733 | 0.527 | 1.042 |
| C5 | 0.144 | -1.777 | 0.665 |
| H6 | -1.883 | -1.306 | 0.840 |
| B7 | -0.680 | 0.794 | -0.510 |
| O8 | 1.856 | 0.495 | -1.291 |
| H9 | -1.593 | 1.039 | 1.484 |
| H10 | 1.724 | -0.304 | -0.774 |
| B11 | 0.743 | 1.282 | -1.314 |
| H12 | 0.095 | 2.968 | -2.060 |
| H13 | 0.160 | 0.850 | 1.577 |
| C14 | -0.933 | -0.988 | 1.271 |
| C15 | 1.040 | -2.396 | 0.147 |
| H16 | 1.816 | -2.968 | -0.299 |

Bonds of each atom but hydrogen, with their lengths:
O3: B11 1.369, H12 0.956
C4: B7 1.576, H9 1.094, H13 1.090, C14 1.545
C5: C14 1.466, C15 1.206
B7: H1 1.199, C4 1.576, B11 1.706
O8: H10 0.961, B11 1.363
B11: O3 1.369, B7 1.706, O8 1.363
C14: H2 1.090, C4 1.545, C5 1.466, H6 1.091
C15: C5 1.206, H16 1.062

Triple bond: C5#C15

SMILES: C#CCCBB(O)O

Atoms in the order of the SMILES: C15, C5, C14, C4, B7, B11, O8, O3